Computed enthalpies of homolysis (isolated molecules, 298.15 K, ±0.5 kcal/mol):

NCOC(=O)C(N)Cl

| bond | radicals formed | enthalpy of homolysis (kcal/mol) |
| --- | --- | --- |
| C-Cl | N[CH]C(=O)OCN + [Cl] | 65.5 |
| C-N | NCOC(=O)[CH]Cl + [NH2] | 83.8 |
| C-H | NCOC(=O)[C](N)Cl + [H] | 84.8 |
| C-C | NCO[C]=O + N[CH]Cl | 85.9 |
| C-O | [CH2]N + NC(Cl)C([O])=O | 90.9 |
| C-N | [NH2] + [CH2]OC(=O)C(N)Cl | 91.5 |
| C-H | N[CH]OC(=O)C(N)Cl + [H] | 97.2 |
| C-O | NC[O] + NC(Cl)[C]=O | 101.1 |
| N-H | [NH]COC(=O)C(N)Cl + [H] | 103.9 |
| N-H | [NH]C(Cl)C(=O)OCN + [H] | 106.2 |

NC(=O)c1cncc(O)c1

| bond | radicals formed | enthalpy of homolysis (kcal/mol) |
| --- | --- | --- |
| O-H | NC(=O)c1cncc([O])c1 + [H] | 89.8 |
| C-N | [NH2] + O=[C]c1cncc(O)c1 | 99.2 |
| C-C | N[C]=O + Oc1c[c]cnc1 | 100.5 |
| C-H | NC(=O)c1[c]ncc(O)c1 + [H] | 105.9 |
| C-H | NC(=O)c1cn[c]c(O)c1 + [H] | 106.9 |
| N-H | [NH]C(=O)c1cncc(O)c1 + [H] | 111.4 |
| C-O | NC(=O)c1c[c]cnc1 + [OH] | 111.6 |
| C-H | NC(=O)c1[c]c(O)cnc1 + [H] | 112.9 |